Conformers, computed (gas phase, atoms numbered as in the SMILES, hydrogens last, ±0.1 kcal/mol):

**C#CCCC(F)(F)c1nn([C@H](C)CC#N)nc1F**

{"conformer": "1", "shape": "C2-C3-C4-C5 71°; C3-C4-C5-F6 171°; C4-C5-C8-N9 -58°; N9-N10-C11-C12 -88°; N10-C11-C13-C14 -62°", "energy_above_the_lowest_kcal_per_mol": 0.00}
{"conformer": "2", "shape": "C2-C3-C4-C5 -73°; C3-C4-C5-F6 -57°; C4-C5-C8-N9 66°; N9-N10-C11-C12 66°; N10-C11-C13-C14 -66°", "energy_above_the_lowest_kcal_per_mol": 0.55}
{"conformer": "3", "shape": "C2-C3-C4-C5 -178°; C3-C4-C5-F6 174°; C4-C5-C8-N9 -27°; N9-N10-C11-C12 -131°; N10-C11-C13-C14 -54°", "energy_above_the_lowest_kcal_per_mol": 0.67}
{"conformer": "4", "shape": "C2-C3-C4-C5 -77°; C3-C4-C5-F6 -63°; C4-C5-C8-N9 -110°; N9-N10-C11-C12 -157°; N10-C11-C13-C14 71°", "energy_above_the_lowest_kcal_per_mol": 0.73}
{"conformer": "5", "shape": "C2-C3-C4-C5 -179°; C3-C4-C5-F6 173°; C4-C5-C8-N9 -25°; N9-N10-C11-C12 -113°; N10-C11-C13-C14 -176°", "energy_above_the_lowest_kcal_per_mol": 1.34}

**C#CCC[C@H]1O[C@H]2CC[C@]3(C)CC[C@H](SC)N[C@@H]3N[C@H]2C[C@@H]1CO**

{"conformer": "1", "shape": "C2-C3-C4-C5 178°; C3-C4-C5-O6 58°; C13-C14-S15-C16 176°; C21-C22-C23-O24 -66°; C22-C23-O24-H56 178°", "energy_above_the_lowest_kcal_per_mol": 0.00}
{"conformer": "2", "shape": "C2-C3-C4-C5 179°; C3-C4-C5-O6 58°; C13-C14-S15-C16 175°; C21-C22-C23-O24 58°; C22-C23-O24-H56 65°", "energy_above_the_lowest_kcal_per_mol": 0.26}
{"conformer": "3", "shape": "C2-C3-C4-C5 180°; C3-C4-C5-O6 170°; C13-C14-S15-C16 174°; C21-C22-C23-O24 59°; C22-C23-O24-H56 -180°", "energy_above_the_lowest_kcal_per_mol": 1.01}
{"conformer": "4", "shape": "C2-C3-C4-C5 61°; C3-C4-C5-O6 60°; C13-C14-S15-C16 49°; C21-C22-C23-O24 179°; C22-C23-O24-H56 173°", "energy_above_the_lowest_kcal_per_mol": 1.03}
{"conformer": "5", "shape": "C2-C3-C4-C5 -178°; C3-C4-C5-O6 65°; C13-C14-S15-C16 -70°; C21-C22-C23-O24 -178°; C22-C23-O24-H56 179°", "energy_above_the_lowest_kcal_per_mol": 1.86}

**C#CCC[C@H]1O[C@H]2CC[C@]3(C)CC[C@@H](SC)N[C@@H]3N[C@@H]2C[C@H]1CO**

{"conformer": "1", "shape": "C2-C3-C4-C5 -55°; C3-C4-C5-O6 178°; C13-C14-S15-C16 59°; C21-C22-C23-O24 67°; C22-C23-O24-H56 34°; C4 on C5 equatorial; C8 on C7 equatorial; N19 on C20 equatorial; C23 on C22 axial; C9 on C10 equatorial; C11 on C10 axial; S15 on C14 equatorial; N19 on C18 axial; hydrogen bond O24-H···O6 2.02 Å", "energy_above_the_lowest_kcal_per_mol": 0.00}
{"conformer": "2", "shape": "C2-C3-C4-C5 -74°; C3-C4-C5-O6 72°; C13-C14-S15-C16 59°; C21-C22-C23-O24 -51°; C22-C23-O24-H56 -176°; C4 on C5 equatorial; C8 on C7 equatorial; N19 on C20 equatorial; C23 on C22 axial; C9 on C10 equatorial; C11 on C10 axial; S15 on C14 equatorial; N19 on C18 axial", "energy_above_the_lowest_kcal_per_mol": 3.15}
{"conformer": "3", "shape": "C2-C3-C4-C5 177°; C3-C4-C5-O6 -39°; C13-C14-S15-C16 -82°; C21-C22-C23-O24 66°; C22-C23-O24-H56 34°; C4 on C5 equatorial; C8 on C7 equatorial; N19 on C20 equatorial; C23 on C22 axial; C9 on C10 equatorial; C11 on C10 axial; S15 on C14 equatorial; N19 on C18 axial; hydrogen bond O24-H···O6 2.07 Å", "energy_above_the_lowest_kcal_per_mol": 4.03}
{"conformer": "4", "shape": "C2-C3-C4-C5 180°; C3-C4-C5-O6 65°; C13-C14-S15-C16 -80°; C21-C22-C23-O24 -50°; C22-C23-O24-H56 -70°; C4 on C5 equatorial; C8 on C7 equatorial; N19 on C20 equatorial; C23 on C22 axial; C9 on C10 equatorial; C11 on C10 axial; S15 on C14 equatorial; N19 on C18 axial", "energy_above_the_lowest_kcal_per_mol": 4.22}
{"conformer": "5", "shape": "C2-C3-C4-C5 77°; C3-C4-C5-O6 169°; C13-C14-S15-C16 60°; C21-C22-C23-O24 -53°; C22-C23-O24-H56 78°; C4 on C5 equatorial; C8 on C7 equatorial; N19 on C20 equatorial; C23 on C22 axial; C9 on C10 equatorial; C11 on C10 axial; S15 on C14 equatorial; N19 on C18 axial", "energy_above_the_lowest_kcal_per_mol": 4.61}